Deprotonation enthalpies, computed (gas phase, 298.15 K, machine-learned potential, ±1.9 kJ/mol):

CC1CCCCN1

{"ion_formed": "CC1CCCC[N-]1", "atom": "N", "deprotonation_enthalpy_kj_per_mol": 1630.0}

SC1C=COC1

{"ion_formed": "[S-]C1C=COC1", "atom": "S", "deprotonation_enthalpy_kj_per_mol": 1460.3}

C=C(C(N)=O)C1CO1

{"ion_formed": "C=C(C([NH-])=O)C1CO1", "atom": "N", "deprotonation_enthalpy_kj_per_mol": 1474.5}

CCCNC(=O)OCN

{"ion_formed": "CCC[N-]C(=O)OCN", "atom": "N", "deprotonation_enthalpy_kj_per_mol": 1501.9}

CC(=O)OC=CCOO

{"ion_formed": "[CH2-]C(=O)OC=CCOO", "atom": "C", "deprotonation_enthalpy_kj_per_mol": 1485.9}
{"ion_formed": "CC(=O)OC=CCO[O-]", "atom": "O", "deprotonation_enthalpy_kj_per_mol": 1518.9}

O=c1ccoc(O)c1

{"ion_formed": "O=c1ccoc([O-])c1", "atom": "O", "deprotonation_enthalpy_kj_per_mol": 1341.7}